Conformers (computed, isolated molecules, atoms numbered as in the SMILES, hydrogens last, from a machine-learned potential, ±0.1 kcal/mol):

Cc1cc(OC(F)(F)F)cc(C(F)(F)[N+](=O)[O-])c1OC(=O)CCO

conformer: shape | relative energy (kcal/mol)
- 1: C3-C4-O5-C6 -44°; C4-O5-C6-F7 75°; C10-C11-C12-F13 -5°; C11-C12-N15-O16 -131°; C11-C18-O19-C20 102°; hydrogen bond O24-H···O21 2.21 Å | 0.00
- 2: C3-C4-O5-C6 -172°; C4-O5-C6-F7 176°; C10-C11-C12-F13 6°; C11-C12-N15-O16 66°; C11-C18-O19-C20 -101°; hydrogen bond O24-H···O21 2.21 Å | 0.15
- 3: C3-C4-O5-C6 1°; C4-O5-C6-F7 60°; C10-C11-C12-F13 -130°; C11-C12-N15-O16 111°; C11-C18-O19-C20 102°; hydrogen bond O24-H···O21 2.23 Å | 0.22
- 4: C3-C4-O5-C6 179°; C4-O5-C6-F7 62°; C10-C11-C12-F13 121°; C11-C12-N15-O16 47°; C11-C18-O19-C20 110°; hydrogen bond O24-H···O17 2.08 Å | 0.58
- 5: C3-C4-O5-C6 177°; C4-O5-C6-F7 62°; C10-C11-C12-F13 -130°; C11-C12-N15-O16 112°; C11-C18-O19-C20 103°; hydrogen bond O24-H···O21 2.24 Å | 1.06

CC(C)C[C@@H](Cl)CC[N+](=O)[O-]

- 1: C1-C2-C4-C5 56°; C2-C4-C5-Cl6 58°; C4-C5-C7-C8 176°; C5-C7-C8-N9 -66°; C7-C8-N9-O10 -21° | 0.00
- 2: C1-C2-C4-C5 -180°; C2-C4-C5-Cl6 60°; C4-C5-C7-C8 178°; C5-C7-C8-N9 -172°; C7-C8-N9-O10 -87° | 1.07
- 3: C1-C2-C4-C5 -178°; C2-C4-C5-Cl6 62°; C4-C5-C7-C8 -58°; C5-C7-C8-N9 79°; C7-C8-N9-O10 40° | 1.10
- 4: C1-C2-C4-C5 178°; C2-C4-C5-Cl6 58°; C4-C5-C7-C8 61°; C5-C7-C8-N9 57°; C7-C8-N9-O10 69° | 1.21
- 5: C1-C2-C4-C5 -60°; C2-C4-C5-Cl6 177°; C4-C5-C7-C8 -58°; C5-C7-C8-N9 86°; C7-C8-N9-O10 57° | 1.44

C[S@@](=O)/N=C/C=C/c1ccccc1

- 1: C1-S2-N4-C5 -122°; N4-C5-C6-C7 -178°; C6-C7-C8-C9 180° | 0.00
- 2: C1-S2-N4-C5 -121°; N4-C5-C6-C7 5°; C6-C7-C8-C9 -179° | 2.62